**Bonds broken and formed, computed (gas phase, 298.15 K, bond dissociation enthalpies in kJ/mol, ±2 kJ/mol)**

CN(CCN)C(=O)CN + N -> NCC(N)=O + CNCCN
Broken: C-N in CN(CCN)C(=O)CN 374.9, N-H in N 448.6
Formed: C-N in NCC(N)=O 415.9, N-H in CNCCN 390.8
ΔH = 823.5 - 806.7 = 16.8 kJ/mol

CN(CCO)C(=O)CC(F)(F)F + ClCl -> CN(CCO)C(=O)C(Cl)C(F)(F)F + Cl
Broken: C-H in CN(CCO)C(=O)CC(F)(F)F 420.9, Cl-Cl in ClCl 242.0
Formed: C-Cl in CN(CCO)C(=O)C(Cl)C(F)(F)F 321.8, H-Cl in Cl 431.1
ΔH = 662.9 - 752.9 = -90.0 kJ/mol